# Geometry, calculated (isolated molecules, Å, at the energy minimum)

## CC(=O)[C@@H]1CCC[C@@H]2COCCC[C@@H]21, C12H20O2

Rotational constants (GHz): 1.035, 0.547, 0.420

34
C12H20O2
C -2.88 -0.84 -1.60
C -1.90 -1.72 -0.86
O -2.28 -2.71 -0.26
C -0.44 -1.32 -0.91
C 0.46 -2.31 -0.19
C 1.92 -1.91 -0.36
C 2.17 -0.49 0.13
C 1.24 0.52 -0.55
C 1.53 1.93 -0.05
O 1.48 2.01 1.36
C 0.26 2.50 1.89
C -0.99 1.82 1.34
C -0.80 0.34 1.01
C -0.24 0.13 -0.40
H -3.10 0.04 -1.00
H -3.80 -1.39 -1.77
H -2.47 -0.49 -2.55
H -0.16 -1.31 -1.97
H 0.20 -2.34 0.87
H 0.28 -3.31 -0.57
H 2.57 -2.61 0.17
H 2.19 -1.98 -1.42
H 3.20 -0.19 -0.05
H 2.02 -0.44 1.21
H 1.46 0.51 -1.62
H 2.55 2.20 -0.34
H 0.86 2.66 -0.51
H 0.19 3.58 1.73
H 0.34 2.33 2.96
H -1.34 2.34 0.45
H -1.78 1.95 2.09
H -1.77 -0.16 1.09
H -0.16 -0.13 1.76
H -0.81 0.79 -1.06

## CC(=O)[C@@H]1CCC[C@H]2COCCC[C@H]21, C12H20O2

Rotational constants (GHz): 1.182, 0.497, 0.442

34
C12H20O2
C 1.58 1.95 -2.20
C 1.50 2.12 -0.69
O 2.42 2.62 -0.08
C 0.22 1.67 -0.01
C 0.31 1.81 1.51
C 1.23 0.76 2.12
C 0.81 -0.64 1.72
C 0.72 -0.80 0.20
C 0.33 -2.23 -0.16
O -0.85 -2.64 0.51
C -2.04 -2.54 -0.25
C -2.24 -1.19 -0.95
C -1.70 0.01 -0.17
C -0.21 0.25 -0.43
H 2.33 2.64 -2.58
H 0.62 2.13 -2.68
H 1.89 0.93 -2.43
H -0.54 2.36 -0.39
H 0.66 2.81 1.76
H -0.69 1.70 1.93
H 2.26 0.95 1.78
H 1.23 0.86 3.21
H 1.51 -1.38 2.11
H -0.17 -0.88 2.16
H 1.72 -0.64 -0.21
H 1.12 -2.90 0.17
H 0.23 -2.35 -1.25
H -2.84 -2.70 0.48
H -2.08 -3.35 -0.99
H -1.78 -1.21 -1.94
H -3.31 -1.08 -1.12
H -1.90 -0.12 0.90
H -2.24 0.90 -0.49
H -0.09 0.18 -1.52

## CC(=O)[C@@H]1CCC[C@@H]2NCC[C@H]2C1, C11H19NO

Rotational constants (GHz): 1.441, 0.503, 0.410

32
C11H19NO
C 1.93 -3.37 0.83
C 0.56 -2.74 0.76
O -0.44 -3.37 1.03
C 0.51 -1.27 0.36
C 0.71 -0.45 1.65
C 1.38 0.91 1.42
C 0.53 1.98 0.74
C -0.11 1.53 -0.56
N -0.81 2.62 -1.23
C -1.65 1.97 -2.23
C -2.29 0.84 -1.42
C -1.23 0.49 -0.35
C -0.76 -0.96 -0.42
H 1.89 -4.31 1.36
H 2.65 -2.70 1.29
H 2.27 -3.55 -0.19
H 1.39 -1.08 -0.27
H -0.25 -0.33 2.16
H 1.34 -1.01 2.34
H 1.71 1.30 2.38
H 2.29 0.74 0.83
H -0.27 2.30 1.41
H 1.15 2.85 0.55
H 0.66 1.08 -1.22
H -0.16 3.28 -1.64
H -2.37 2.67 -2.65
H -1.06 1.55 -3.05
H -3.21 1.19 -0.96
H -2.54 -0.02 -2.05
H -1.66 0.67 0.63
H -0.60 -1.23 -1.47
H -1.56 -1.61 -0.05

## CC(=O)[C@@H]1CCC[C@H]2NCC[C@H]2C1, C11H19NO

Rotational constants (GHz): 1.238, 0.628, 0.487

32
C11H19NO
C -3.11 0.84 0.62
C -1.77 1.49 0.87
O -1.56 2.64 0.55
C -0.71 0.63 1.55
C 0.57 1.40 1.85
C 1.48 1.71 0.66
C 2.11 0.47 0.02
C 1.26 -0.15 -1.07
N 1.92 -1.33 -1.65
C 0.84 -2.04 -2.33
C -0.37 -1.94 -1.40
C -0.20 -0.58 -0.70
C -0.51 -0.70 0.80
H -3.04 0.16 -0.22
H -3.84 1.61 0.39
H -3.44 0.26 1.49
H -1.16 0.36 2.52
H 0.29 2.34 2.33
H 1.14 0.83 2.58
H 2.28 2.36 1.02
H 0.93 2.28 -0.09
H 3.06 0.73 -0.43
H 2.32 -0.28 0.79
H 1.18 0.58 -1.88
H 2.25 -1.91 -0.88
H 1.13 -3.06 -2.56
H 0.64 -1.52 -3.28
H -1.33 -2.03 -1.92
H -0.32 -2.74 -0.66
H -0.89 0.15 -1.14
H 0.28 -1.27 1.29
H -1.42 -1.29 0.90

## CC(=O)[C@@H]1CCCC[C@@H](C(=O)Nc2cccc3ccncc23)CS1, C19H22N2O2S

Rotational constants (GHz): 0.626, 0.083, 0.079

46
C19H22N2O2S
C -5.04 -0.64 3.81
C -5.01 -1.22 2.42
O -5.85 -1.99 2.02
C -3.85 -0.77 1.53
C -4.20 -0.83 0.04
C -3.57 0.27 -0.81
C -2.09 0.54 -0.57
C -1.22 -0.72 -0.62
C -0.28 -0.88 0.59
C 0.77 0.22 0.57
O 0.63 1.28 1.16
N 1.86 -0.08 -0.21
C 2.96 0.72 -0.52
C 3.24 1.89 0.16
C 4.39 2.64 -0.17
C 5.25 2.24 -1.15
C 4.98 1.05 -1.87
C 5.83 0.59 -2.90
C 5.51 -0.56 -3.57
N 4.40 -1.29 -3.31
C 3.61 -0.87 -2.35
C 3.83 0.29 -1.57
C -1.01 -0.83 1.94
S -2.48 -1.88 2.05
H -4.05 -0.59 4.24
H -5.70 -1.23 4.44
H -5.43 0.38 3.75
H -3.56 0.23 1.84
H -5.29 -0.77 -0.05
H -3.93 -1.82 -0.34
H -3.73 0.02 -1.86
H -4.12 1.21 -0.64
H -1.73 1.27 -1.30
H -1.97 1.03 0.40
H -1.84 -1.62 -0.64
H -0.62 -0.74 -1.53
H 0.22 -1.85 0.51
H 1.84 -0.99 -0.63
H 2.58 2.22 0.94
H 4.58 3.55 0.38
H 6.13 2.82 -1.39
H 6.72 1.14 -3.15
H 6.14 -0.94 -4.36
H 2.72 -1.48 -2.20
H -1.29 0.19 2.19
H -0.35 -1.17 2.73

## CC(=O)[C@@H]1CCCC[C@H](C(=O)Nc2cccc3ccncc23)CS1, C19H22N2O2S

Rotational constants (GHz): 0.559, 0.089, 0.082

46
C19H22N2O2S
C -0.66 -5.41 -3.37
C -0.62 -3.91 -3.33
O 0.24 -3.27 -3.91
C -1.69 -3.21 -2.52
C -2.00 -1.83 -3.07
C -3.09 -1.03 -2.36
C -2.76 -0.50 -0.96
C -1.38 0.16 -0.83
C -0.32 -0.68 -0.08
C 0.89 0.21 0.11
O 1.75 0.33 -0.74
N 0.90 0.90 1.30
C 1.79 1.89 1.73
C 3.03 2.07 1.14
C 3.90 3.07 1.62
C 3.56 3.87 2.67
C 2.30 3.71 3.29
C 1.88 4.51 4.38
C 0.64 4.32 4.93
N -0.24 3.39 4.48
C 0.14 2.64 3.47
C 1.40 2.73 2.82
C 0.14 -1.96 -0.77
S -1.10 -3.28 -0.79
H -1.51 -5.73 -3.98
H 0.26 -5.80 -3.80
H -0.80 -5.82 -2.37
H -2.59 -3.83 -2.49
H -1.08 -1.26 -3.13
H -2.31 -1.98 -4.11
H -4.01 -1.62 -2.31
H -3.32 -0.18 -3.00
H -3.53 0.24 -0.72
H -2.86 -1.29 -0.22
H -0.98 0.43 -1.81
H -1.49 1.10 -0.28
H -0.74 -0.94 0.90
H 0.12 0.71 1.91
H 3.32 1.45 0.31
H 4.86 3.18 1.14
H 4.24 4.64 3.04
H 2.54 5.28 4.77
H 0.30 4.92 5.76
H -0.60 1.92 3.14
H 0.99 -2.37 -0.22
H 0.49 -1.78 -1.78